Conformers (computed, gas phase, atoms numbered as in the SMILES, hydrogens last, from a machine-learned potential, ±0.1 kcal/mol):

**CO[C@H](Cl)COC(C)=O**

conformer: shape | energy above the lowest (kcal/mol)
1: C1-O2-C3-Cl4 -73°; O2-C3-C5-O6 -62°; C3-C5-O6-C7 -79°; C5-O6-C7-C8 -177° | 0.00
2: C1-O2-C3-Cl4 -72°; O2-C3-C5-O6 176°; C3-C5-O6-C7 75°; C5-O6-C7-C8 180° | 0.26
3: C1-O2-C3-Cl4 -72°; O2-C3-C5-O6 -67°; C3-C5-O6-C7 108°; C5-O6-C7-C8 -175° | 1.01
4: C1-O2-C3-Cl4 -69°; O2-C3-C5-O6 -175°; C3-C5-O6-C7 -178°; C5-O6-C7-C8 178° | 1.11
5: C1-O2-C3-Cl4 70°; O2-C3-C5-O6 -49°; C3-C5-O6-C7 -77°; C5-O6-C7-C8 180° | 1.32

18
CO[C@H](Cl)COC(C)=O conformer 1, 0.00 kcal/mol
C -0.53 -2.77 -0.42
O 0.03 -1.76 0.41
C 0.93 -0.95 -0.23
Cl 2.50 -1.82 -0.55
C 1.27 0.22 0.65
O 0.12 1.02 0.92
C -0.25 1.86 -0.07
C -1.43 2.69 0.34
O 0.31 1.91 -1.13
H -1.28 -3.28 0.17
H 0.24 -3.47 -0.73
H -1.00 -2.32 -1.30
H 0.58 -0.64 -1.22
H 2.04 0.82 0.18
H 1.60 -0.15 1.62
H -2.24 2.04 0.65
H -1.74 3.31 -0.49
H -1.15 3.31 1.19

18
CO[C@H](Cl)COC(C)=O conformer 2, 0.26 kcal/mol
C -2.04 1.74 -1.90
O -1.63 0.43 -1.57
C -0.46 0.38 -0.85
Cl 0.98 0.80 -1.87
C -0.33 -1.05 -0.35
O 0.89 -1.27 0.35
C 0.94 -0.76 1.60
C 2.26 -1.06 2.24
O 0.04 -0.15 2.11
H -3.00 1.65 -2.39
H -2.14 2.35 -1.00
H -1.32 2.21 -2.58
H -0.45 1.10 -0.04
H -1.18 -1.26 0.30
H -0.31 -1.72 -1.20
H 2.29 -0.63 3.24
H 3.06 -0.64 1.63
H 2.41 -2.13 2.29

18
CO[C@H](Cl)COC(C)=O conformer 3, 1.01 kcal/mol
C -2.22 0.73 1.35
O -1.36 -0.05 0.53
C -1.26 0.42 -0.76
Cl -2.77 0.13 -1.71
C -0.14 -0.32 -1.46
O 1.09 0.04 -0.84
C 1.69 -0.90 -0.07
C 2.90 -0.33 0.60
O 1.30 -2.03 0.03
H -1.91 1.78 1.34
H -2.12 0.34 2.36
H -3.25 0.65 1.02
H -1.12 1.50 -0.79
H -0.31 -1.39 -1.38
H -0.09 -0.01 -2.50
H 3.60 0.02 -0.16
H 3.37 -1.10 1.21
H 2.61 0.52 1.21

18
CO[C@H](Cl)COC(C)=O conformer 4, 1.11 kcal/mol
C -2.45 2.41 -0.74
O -1.55 1.39 -1.13
C -0.72 0.96 -0.12
Cl 0.48 2.24 0.35
C 0.01 -0.25 -0.63
O 0.77 -0.78 0.46
C 1.52 -1.85 0.14
C 2.31 -2.31 1.33
O 1.54 -2.34 -0.95
H -3.04 2.09 0.12
H -3.11 2.58 -1.58
H -1.92 3.33 -0.49
H -1.27 0.75 0.80
H -0.72 -0.99 -0.97
H 0.65 0.01 -1.46
H 2.89 -3.19 1.06
H 1.64 -2.54 2.15
H 2.98 -1.51 1.65

**O/N=C(/[C@H](O)[C@H]1N[C@@H]2CCC[C@H]2O1)n1cccn1**

1: H19-O1-N2-C3 -3°; N2-C3-C4-O5 117°; C3-C4-O5-H21 -82°; C3-C4-C6-N7 87°; N2-C3-N14-C15 -174°; hydrogen bond O1-H···N18 1.73 Å; hydrogen bond O5-H···N7 2.04 Å | 0.00
2: H19-O1-N2-C3 -176°; N2-C3-C4-O5 -114°; C3-C4-O5-H21 -56°; C3-C4-C6-N7 -154°; N2-C3-N14-C15 -26°; hydrogen bond O5-H···N18 2.03 Å | 0.62
3: H19-O1-N2-C3 -173°; N2-C3-C4-O5 -132°; C3-C4-O5-H21 -46°; C3-C4-C6-N7 -63°; N2-C3-N14-C15 -33°; hydrogen bond O5-H···N18 1.90 Å | 1.18
4: H19-O1-N2-C3 11°; N2-C3-C4-O5 -123°; C3-C4-O5-H21 -173°; C3-C4-C6-N7 -179°; N2-C3-N14-C15 158°; hydrogen bond O1-H···N18 1.75 Å; hydrogen bond O5-H···N7 2.25 Å | 1.34
5: H19-O1-N2-C3 0°; N2-C3-C4-O5 26°; C3-C4-O5-H21 -24°; C3-C4-C6-N7 175°; N2-C3-N14-C15 -178°; hydrogen bond O1-H···N18 1.73 Å; hydrogen bond O5-H···N2 2.01 Å | 1.57

**O/N=C(/[C@H](O)[C@@H]1N[C@H]2CCC[C@H]2O1)n1cccn1**

1: H19-O1-N2-C3 -175°; N2-C3-C4-O5 -131°; C3-C4-O5-H21 -42°; C3-C4-C6-N7 178°; N2-C3-N14-C15 -36°; hydrogen bond O5-H···N18 1.87 Å; hydrogen bond N7-H···O5 2.23 Å | 0.00
2: H19-O1-N2-C3 176°; N2-C3-C4-O5 10°; C3-C4-O5-H21 -27°; C3-C4-C6-N7 171°; N2-C3-N14-C15 27°; hydrogen bond O5-H···N2 2.07 Å; hydrogen bond N7-H···O5 2.23 Å | 0.14
3: H19-O1-N2-C3 -175°; N2-C3-C4-O5 -131°; C3-C4-O5-H21 -42°; C3-C4-C6-N7 177°; N2-C3-N14-C15 -35°; hydrogen bond O5-H···N18 1.87 Å; hydrogen bond N7-H···O5 2.26 Å | 0.52
4: H19-O1-N2-C3 -8°; N2-C3-C4-O5 12°; C3-C4-O5-H21 -19°; C3-C4-C6-N7 172°; N2-C3-N14-C15 -167°; hydrogen bond O1-H···N18 1.76 Å; hydrogen bond O5-H···N2 1.98 Å; hydrogen bond N7-H···O5 2.23 Å | 1.54